Geometry and vibrations, computed (gas phase, Å, at the energy minimum):

O=C(CCS[C@@H]1CC[C@@H](Cl)[C@H](CCO)C1)c1ccccc1, C17H23ClO2S

Frequencies (harmonic, cm-1): 16, 28, 42, 49, 70, 87, 96, 112, 131, 154, 172, 191, 200, 217, 238, 249, 268, 277, 329, 348, 378, 398, 409, 428, 440, 441, 456, 483, 488, 490, 574, 614, 624, 673, 702, 737, 749, 763, 774, 801, 812, 836, 852, 865, 892, 917, 952, 953, 976, 984, 996, 1001, 1017, 1017, 1018, 1024, 1043, 1064, 1079, 1092, 1106, 1112, 1115, 1128, 1156, 1167, 1175, 1177, 1191, 1200, 1224, 1247, 1257, 1272, 1278, 1289, 1308, 1317, 1327, 1335, 1338, 1343, 1355, 1360, 1361, 1376, 1383, 1384, 1387, 1412, 1452, 1480, 1482, 1485, 1486, 1494, 1500, 1508, 1531, 1536, 1628, 1648, 1716, 3014, 3015, 3026, 3028, 3036, 3043, 3046, 3050, 3057, 3065, 3081, 3086, 3100, 3102, 3105, 3131, 3138, 3186, 3195, 3203, 3211, 3216, 3762
Zero-point energy: 234.5 kcal/mol
Entropy at 298.15 K (vibrations below 60 cm^-1 counted as 60): 624.5 J/(mol K)
Rotational constants (GHz): 0.540, 0.115, 0.098

44
O=C(CCS[C@@H]1CC[C@@H](Cl)[C@H](CCO)C1)c1ccccc1
H -1.857 -1.590 -1.798
C -0.238 -1.967 -3.128
C 2.093 5.382 2.705
C 0.422 2.146 0.468
H -2.523 -4.956 -0.325
H -3.145 -3.317 -0.429
C -0.981 -2.243 -1.824
C 1.401 4.380 3.374
H -0.934 -2.083 -3.959
H 1.461 -0.205 0.879
H 0.750 -2.585 -0.556
C 0.715 -0.019 1.651
H 2.776 6.107 0.802
C 0.848 3.322 2.661
C -0.305 1.013 1.156
C -2.228 -3.910 -0.394
C -1.399 -3.507 0.826
H 1.244 0.349 2.529
H 0.309 2.551 3.193
H -1.812 -1.424 0.608
C 1.690 4.272 0.608
H 1.233 -0.512 -2.503
H 1.287 4.422 4.448
O 0.587 2.112 -0.741
C -0.930 -2.066 0.676
H 2.519 6.205 3.261
C 0.989 3.262 1.273
H 0.749 -0.383 -4.187
C 2.237 5.327 1.321
H -0.615 -4.362 -1.756
H 0.251 -0.905 -0.704
Cl -2.535 -4.136 -3.063
O -0.599 0.394 -2.828
H 1.791 4.209 -0.465
H 0.558 -2.704 -3.273
H -0.956 0.570 0.405
H -1.993 -3.630 1.733
C 0.376 -0.575 -3.178
H -0.524 -4.155 0.920
S -0.015 -1.589 2.172
H -0.190 1.047 -2.249
H -0.922 1.356 1.985
C -1.465 -3.681 -1.690
C -0.121 -1.921 -0.601

O=C(CCSc1csnc1OC(=O)[C@H]1CCCO1)[C@@H]1CCCN1, C15H20N2O4S2

Frequencies (harmonic, cm-1): 10, 17, 24, 27, 45, 51, 59, 70, 83, 88, 97, 114, 137, 155, 193, 206, 217, 220, 271, 287, 307, 326, 331, 355, 383, 425, 503, 512, 545, 568, 595, 615, 633, 656, 673, 708, 714, 723, 771, 781, 806, 809, 819, 858, 863, 882, 883, 890, 897, 909, 929, 943, 947, 955, 960, 974, 977, 999, 1055, 1057, 1067, 1071, 1111, 1117, 1126, 1143, 1168, 1177, 1188, 1195, 1198, 1211, 1219, 1219, 1260, 1260, 1268, 1290, 1307, 1314, 1326, 1335, 1339, 1344, 1352, 1373, 1382, 1385, 1399, 1405, 1422, 1448, 1474, 1477, 1492, 1493, 1504, 1506, 1534, 1534, 1540, 1760, 1829, 2990, 2996, 3033, 3049, 3058, 3060, 3071, 3075, 3077, 3085, 3090, 3103, 3104, 3117, 3124, 3128, 3130, 3141, 3239, 3532
Zero-point energy: 216.8 kcal/mol
Entropy at 298.15 K (vibrations below 60 cm^-1 counted as 60): 676.6 J/(mol K)
Rotational constants (GHz): 0.250, 0.163, 0.129

43
O=C(CCSc1csnc1OC(=O)[C@H]1CCCO1)[C@@H]1CCCN1
C 0.801 3.774 -0.350
H -0.805 -2.307 2.270
H -1.217 2.338 -1.939
C -1.566 1.673 -1.153
O 0.739 0.114 1.693
C -0.556 -0.269 -2.409
S -1.616 2.576 0.422
H 2.001 -0.231 -2.311
H 1.962 -1.355 -4.735
C -0.328 0.139 3.875
H -2.257 0.254 4.789
S 2.382 3.976 0.236
H 1.881 -3.124 -4.762
C -0.719 0.421 -1.076
C 1.734 -1.246 -2.003
H 0.277 0.650 -0.690
H -0.291 -1.730 -4.328
C 1.703 -2.244 -4.147
H 1.911 -1.331 -0.934
N 0.311 -2.219 -3.678
H 3.546 -1.982 -2.995
C 0.907 2.742 1.668
H -0.180 -2.194 -1.628
C 2.502 -2.253 -2.853
H 2.456 -3.242 -2.397
H -1.620 -2.676 3.803
O 0.449 2.077 2.778
C -1.837 0.366 3.790
H -2.607 1.438 -1.372
H -3.274 -1.123 3.075
N 2.139 3.168 1.646
C -1.220 -1.877 3.181
C 0.356 0.718 2.651
O -0.165 -1.252 3.927
C 0.070 3.049 0.556
H -2.103 1.344 3.397
H -1.137 -0.292 -0.362
O -1.036 0.172 -3.432
H -2.198 -0.476 1.838
C 0.267 -1.541 -2.387
H 0.473 4.181 -1.293
C -2.259 -0.788 2.880
H 0.124 0.581 4.761

O=C(CCc1ccccc1)N1CCCS[C@@H]1CCCc1cocn1, C19H24N2O2S

Frequencies (harmonic, cm-1): 5, 18, 19, 32, 36, 41, 45, 91, 100, 116, 128, 164, 190, 197, 214, 240, 265, 301, 333, 338, 353, 365, 399, 412, 422, 447, 459, 499, 536, 556, 565, 609, 628, 629, 634, 649, 683, 694, 712, 732, 766, 767, 780, 789, 816, 848, 861, 862, 874, 884, 924, 930, 942, 949, 967, 971, 986, 989, 1004, 1006, 1019, 1050, 1050, 1057, 1068, 1078, 1080, 1092, 1096, 1105, 1145, 1156, 1169, 1173, 1194, 1199, 1211, 1222, 1229, 1242, 1250, 1262, 1274, 1289, 1302, 1318, 1322, 1333, 1337, 1350, 1357, 1363, 1372, 1376, 1378, 1389, 1407, 1411, 1463, 1470, 1476, 1480, 1485, 1485, 1487, 1490, 1497, 1509, 1533, 1558, 1631, 1643, 1653, 1713, 3029, 3035, 3038, 3042, 3044, 3048, 3054, 3057, 3080, 3085, 3089, 3094, 3105, 3110, 3120, 3140, 3150, 3158, 3179, 3188, 3200, 3207, 3281, 3298
Zero-point energy: 254.3 kcal/mol
Entropy at 298.15 K (vibrations below 60 cm^-1 counted as 60): 654.6 J/(mol K)
Rotational constants (GHz): 0.280, 0.139, 0.109

48
O=C(CCc1ccccc1)N1CCCS[C@@H]1CCCc1cocn1
C -2.747 2.145 2.043
C -1.627 2.556 4.142
C -0.905 3.680 2.139
C 1.792 -0.481 0.382
C 3.689 -3.626 0.241
H 2.863 -1.162 2.115
C -1.382 -1.755 -2.806
C -1.990 3.275 -0.091
H 3.883 -0.957 0.699
C 1.834 -4.648 0.534
H -1.778 -2.772 -2.866
C 1.779 -0.618 -1.134
H -0.311 -1.864 -4.689
H -3.504 1.630 1.469
C -0.770 3.445 3.503
C -1.036 2.375 -0.876
O -2.719 0.685 -0.747
C 2.903 -1.303 1.033
C 0.672 0.209 -1.783
C -2.615 1.909 3.408
H 4.721 -3.554 -0.047
H -0.003 3.960 4.065
C -1.892 3.035 1.392
H 0.625 -2.399 -3.299
H -0.410 -2.095 -0.900
H -1.529 2.374 5.203
H -2.136 -1.077 -3.208
H -1.733 4.313 -0.303
N -0.627 -0.047 -1.198
H 0.910 1.261 -1.661
S 0.623 -0.010 -3.601
H -3.007 3.101 -0.437
H -0.240 4.381 1.647
H 1.676 -1.668 -1.408
N 1.572 -3.441 0.905
H -0.933 2.732 -1.905
C -0.110 -1.667 -3.637
H 0.833 -0.804 0.787
H 1.172 -5.496 0.522
C 2.777 -2.756 0.725
H -2.055 -1.466 -0.775
H 1.915 0.569 0.659
C -1.134 -1.408 -1.344
H -0.047 2.418 -0.417
C -1.540 0.942 -0.938
O 3.097 -4.855 0.115
H 2.727 -0.282 -1.558
H -3.286 1.217 3.899

O=C(CCc1ncc(Cl)o1)[C@@H]1C[C@@H](NO)CCc2ccccc21, C17H19ClN2O3

Frequencies (harmonic, cm-1): 27, 41, 42, 63, 74, 83, 105, 122, 141, 152, 166, 194, 205, 232, 244, 284, 294, 320, 322, 327, 342, 379, 399, 420, 443, 498, 500, 510, 528, 560, 582, 618, 633, 648, 672, 709, 712, 757, 762, 770, 794, 828, 833, 873, 877, 889, 907, 926, 957, 965, 969, 981, 986, 997, 1001, 1011, 1041, 1054, 1061, 1078, 1109, 1122, 1138, 1145, 1164, 1179, 1180, 1194, 1206, 1217, 1222, 1241, 1245, 1270, 1274, 1305, 1312, 1315, 1332, 1343, 1355, 1360, 1367, 1382, 1390, 1402, 1409, 1415, 1478, 1478, 1483, 1486, 1488, 1493, 1513, 1529, 1587, 1618, 1626, 1651, 1765, 3031, 3038, 3047, 3048, 3052, 3055, 3066, 3081, 3090, 3107, 3117, 3127, 3168, 3179, 3191, 3205, 3283, 3472, 3840
Zero-point energy: 214.3 kcal/mol
Entropy at 298.15 K (vibrations below 60 cm^-1 counted as 60): 616.0 J/(mol K)
Rotational constants (GHz): 0.355, 0.203, 0.190

42
O=C(CCc1ncc(Cl)o1)[C@@H]1C[C@@H](NO)CCc2ccccc21
C 2.439 2.176 -0.580
H -1.924 0.543 3.281
H -0.985 -0.663 -0.292
C -0.450 -1.073 -2.792
N 0.755 -2.453 -0.390
C 0.758 0.751 1.143
H 1.333 -3.160 1.581
H 0.926 1.860 -2.062
H 3.075 2.738 -1.250
N -3.083 -0.622 1.343
C 1.227 1.670 -1.040
H -1.222 1.926 2.453
C 2.823 1.957 0.735
C 1.977 1.258 1.588
H -1.882 2.226 -0.154
H 1.357 -2.102 -3.312
H -2.360 -1.271 1.048
H -4.849 -1.063 0.829
H -3.382 1.392 1.555
H 3.767 2.337 1.099
H 1.630 -0.432 -2.862
C -1.476 0.870 2.342
C 1.435 -1.760 -1.243
H -0.399 -0.939 1.783
Cl 4.216 -1.792 1.264
C -0.950 0.228 -2.188
O 2.691 -1.450 -0.828
H 2.263 1.104 2.621
C 0.392 0.935 -0.199
H -2.974 1.024 -0.811
O -4.087 -0.777 0.322
C 2.775 -2.004 0.411
H -1.000 -1.903 -2.345
C -2.552 0.744 1.263
H -0.677 -1.032 -3.855
C -0.928 0.359 -0.675
C -2.123 1.162 -0.147
C 1.611 -2.623 0.694
C -0.177 0.080 2.113
H 0.337 -0.021 3.069
O -1.358 1.121 -2.899
C 1.052 -1.321 -2.612

O=C(CCc1ncc(Cl)o1)[C@@H]1C[C@H](NO)CCc2ccccc21, C17H19ClN2O3

Frequencies (harmonic, cm-1): 12, 16, 29, 52, 59, 65, 91, 126, 133, 153, 158, 185, 215, 228, 260, 279, 292, 310, 320, 327, 333, 367, 398, 426, 443, 472, 488, 520, 548, 557, 595, 613, 632, 636, 661, 689, 720, 726, 766, 782, 789, 803, 835, 876, 884, 900, 916, 931, 960, 964, 966, 989, 999, 1001, 1007, 1017, 1032, 1056, 1079, 1094, 1119, 1134, 1143, 1144, 1162, 1174, 1177, 1182, 1206, 1216, 1227, 1228, 1235, 1250, 1271, 1277, 1312, 1317, 1323, 1334, 1347, 1359, 1362, 1377, 1392, 1395, 1411, 1414, 1460, 1480, 1488, 1490, 1496, 1505, 1516, 1526, 1592, 1623, 1626, 1651, 1766, 3024, 3038, 3043, 3052, 3056, 3057, 3064, 3090, 3095, 3105, 3108, 3123, 3165, 3172, 3190, 3205, 3290, 3444, 3840
Zero-point energy: 213.9 kcal/mol
Entropy at 298.15 K (vibrations below 60 cm^-1 counted as 60): 627.1 J/(mol K)
Rotational constants (GHz): 0.419, 0.112, 0.098

42
O=C(CCc1ncc(Cl)o1)[C@@H]1C[C@H](NO)CCc2ccccc21
C 2.032 1.887 -2.908
H -0.120 -3.545 1.417
H -4.051 -1.523 0.741
H -1.451 -2.972 2.410
C -1.191 0.289 0.583
H -3.506 2.698 1.214
H 0.740 1.125 0.513
C 1.038 -0.905 1.186
H -1.070 0.564 -2.407
C -3.103 1.713 1.026
H -5.004 0.721 1.141
H 1.870 -0.413 1.690
O 2.946 2.161 -3.877
C 3.974 2.746 -3.201
Cl 5.318 3.233 -4.099
C -1.450 -2.205 0.384
N 1.121 -2.128 3.244
C 0.532 -0.060 -1.170
H 1.676 -2.847 2.786
C 0.769 1.219 -3.314
C -3.402 -0.656 0.760
H -0.414 -0.849 2.773
C -1.736 1.548 0.828
H -2.241 -2.913 0.136
H 1.467 -1.657 0.519
O 1.178 -0.978 -1.622
C 3.660 2.807 -1.891
H 0.607 -2.456 5.034
H 4.238 3.202 -1.078
H 0.249 1.844 -4.040
C 0.298 0.142 0.327
N 2.397 2.245 -1.722
H -0.746 -2.212 -0.450
C -0.727 -2.667 1.656
H 1.013 0.276 -3.804
H -0.297 1.888 -1.555
C 0.188 -1.594 2.249
C -3.941 0.606 0.988
H -1.080 2.408 0.866
C -0.102 0.964 -2.096
O 0.358 -2.878 4.210
C -2.036 -0.832 0.554